# Bond strengths, calculated (gas phase, 298.15 K, some bonds left out, from a machine-learned potential, ±0.4 kcal/mol)

## CCCCOOC

bond: radicals formed; bond dissociation enthalpy (kcal/mol)
O-O: CCCC[O] + C[O]; 38.2
C-O: CCCCO[O] + [CH3]; 66.2
C-O: [CH2]CCC + CO[O]; 68.8
C-C: [CH3] + [CH2]CCOOC; 89.1
C-C: [CH2]C + [CH2]COOC; 89.7
C-H: C[CH]CCOOC + [H]; 98.5
C-H: CC[CH]COOC + [H]; 99.6
C-H: [CH2]CCCOOC + [H]; 101.3

## CCCCP(=O)(O)O

C-C: [CH2]C + [CH2]CP(=O)(O)O; 88.1
C-C: [CH2]CC + [CH2]P(=O)(O)O; 89.6
C-C: [CH3] + [CH2]CCP(=O)(O)O; 89.7
C-P: [CH2]CCC + O=[P](O)O; 92.1
C-H: C[CH]CCP(=O)(O)O + [H]; 98.7
C-H: CCC[CH]P(=O)(O)O + [H]; 99.1
C-H: [CH2]CCCP(=O)(O)O + [H]; 101.1
O-H: CCCCP([O])(=O)O + [H]; 114.1
O-P: CCCC[P](=O)O + [OH]; 120.9